Conformers of CC(C)(C)/C=C\[C@@H](O)Cl (computed, gas phase, atoms numbered as in the SMILES, hydrogens last, ±0.1 kcal/mol):

conformer	shape	energy above the lowest (kcal/mol)
1	C1-C2-C5-C6 -11°; C5-C6-C7-O8 153°; C6-C7-O8-H22 -180°	0.00
2	C1-C2-C5-C6 56°; C5-C6-C7-O8 136°; C6-C7-O8-H22 178°	0.24
3	C1-C2-C5-C6 178°; C5-C6-C7-O8 123°; C6-C7-O8-H22 48°	0.44
4	C1-C2-C5-C6 129°; C5-C6-C7-O8 86°; C6-C7-O8-H22 44°	0.87
5	C1-C2-C5-C6 -44°; C5-C6-C7-O8 -33°; C6-C7-O8-H22 -177°	2.95